## Proton affinities (computed, isolated molecules, 298.15 K, ±0.5 kcal/mol)

### COC(=O)C1CCCCC1C(C)=O

ion formed: atom | proton affinity (kcal/mol)
- COC(=O)C1CCCCC1C(C)=[OH+]: O | 217.3

### CN(C)COC(=O)CCO

- C[NH+](C)COC(=O)CCO: N | 227.2

### CC(=O)C1(Br)CCC(C#N)C1

- CC(=[OH+])C1(Br)CCC(C#N)C1: O | 195.0
- CC(=O)C1(Br)CCC(C#[NH+])C1: N | 193.9

### CC(=O)OCCC(F)F

- CC(=[OH+])OCCC(F)F: O | 198.5
- CC(=O)[OH+]CCC(F)F: O | 180.4